# Geometry and vibrations, calculated (isolated molecules, Å, at the energy minimum)

## CC(C)CC[C@@H](C)C(=O)O, C8H16O2

26
C8H16O2
H 0.585 -0.862 -1.001
H -0.657 2.638 -1.489
H 1.021 0.829 -0.813
H -0.558 -0.900 3.302
C 0.191 0.119 -0.723
O 2.430 -2.139 1.715
O 0.378 -2.708 1.026
H 1.115 -0.665 3.826
H 1.708 0.165 1.553
C -0.279 0.071 0.725
H -1.941 1.960 -0.485
H 0.123 0.728 3.385
C -0.894 0.503 -1.726
H -1.115 0.656 -3.880
C 0.796 -0.420 1.685
C -1.457 1.894 -1.458
C -0.346 0.420 -3.145
H 2.543 -3.087 1.568
H 0.038 -0.577 -3.363
H 0.472 1.131 -3.278
C 0.345 -0.311 3.144
H -2.193 2.166 -2.215
C 1.141 -1.863 1.416
H -1.148 -0.587 0.808
H -1.708 -0.223 -1.629
H -0.591 1.064 1.053

Harmonic vibrations (cm^-1): 30, 36, 65, 118, 131, 210, 229, 229, 256, 270, 284, 314, 407, 415, 464, 527, 613, 622, 755, 779, 817, 841, 927, 930, 957, 969, 988, 1048, 1062, 1100, 1135, 1138, 1171, 1204, 1207, 1250, 1287, 1311, 1330, 1338, 1372, 1381, 1403, 1407, 1414, 1424, 1431, 1480, 1493, 1497, 1502, 1506, 1511, 1513, 1519, 1812, 3002, 3016, 3024, 3028, 3038, 3042, 3054, 3064, 3090, 3096, 3101, 3110, 3115, 3124, 3127, 3765
Zero-point energy: 146.1 kcal/mol
Entropy at 298.15 K (vibrations below 60 cm^-1 counted as 60): 454.8 J/(mol K)
Rotational constants (GHz): 2.235, 0.631, 0.546

## COC(=O)c1cnc(C(C)(C)C)cn1, C10H14N2O2

28
C10H14N2O2
C -1.408 0.085 0.972
H 2.169 2.455 0.543
C -4.935 -0.749 -2.171
H 1.738 1.829 2.140
C 2.397 1.690 1.286
C 0.346 -0.170 -0.998
H 1.056 -0.275 -1.805
C -1.813 -0.192 -0.332
C 3.168 0.119 -0.490
H -2.143 0.185 1.759
H -5.351 -1.572 -1.597
H 2.455 -1.768 1.371
C 0.770 0.109 0.305
O -4.112 -0.245 0.257
C 2.225 0.287 0.697
H -4.989 -0.953 -3.234
N -0.936 -0.321 -1.325
C 2.567 -0.757 1.765
H 1.912 -0.648 2.628
H 4.194 0.256 -0.150
N -0.127 0.236 1.291
H 3.429 1.827 1.612
H 3.093 -0.876 -0.929
C -3.274 -0.345 -0.606
H -5.469 0.164 -1.924
O -3.539 -0.600 -1.884
H 3.600 -0.628 2.088
H 2.975 0.858 -1.268

Harmonic vibrations (cm^-1): 29, 54, 57, 117, 134, 161, 212, 218, 246, 258, 286, 317, 326, 343, 344, 388, 409, 420, 456, 516, 570, 590, 644, 754, 774, 830, 847, 876, 942, 952, 959, 967, 979, 1008, 1047, 1053, 1054, 1153, 1184, 1186, 1200, 1230, 1246, 1252, 1314, 1328, 1341, 1386, 1395, 1402, 1429, 1479, 1485, 1496, 1497, 1497, 1506, 1507, 1514, 1516, 1534, 1574, 1618, 1774, 3030, 3031, 3035, 3067, 3104, 3106, 3109, 3113, 3130, 3133, 3149, 3184, 3206, 3209
Zero-point energy: 145.5 kcal/mol
Entropy at 298.15 K (vibrations below 60 cm^-1 counted as 60): 491.2 J/(mol K)
Rotational constants (GHz): 2.052, 0.319, 0.295

## O=C(OCO)[C@@H]1CS[C@@H]2C[C@@H]3O[C@H](F)CC[C@@H]3[C@H]21, C12H17FO4S

35
C12H17FO4S
F -2.329 1.148 -3.504
C 0.517 -2.134 -2.121
H -0.619 2.845 2.779
H -1.816 0.404 0.905
C 2.813 -0.256 0.592
C -2.132 0.969 -1.157
O 0.423 1.937 1.046
H 0.503 -3.192 -2.369
H 0.928 -1.582 -2.964
H -3.116 -0.399 -2.525
C -0.898 -1.575 -1.830
H -1.695 -2.308 -1.994
C 1.041 2.348 3.544
C 0.946 1.016 1.631
O 1.295 1.071 2.924
H 3.080 0.746 0.257
O -1.078 -0.486 -2.734
S 3.039 -1.407 -0.827
H -3.022 1.578 -1.001
C 1.283 -1.839 -0.834
H 1.456 2.253 4.540
C -2.233 0.253 -2.478
H -1.264 1.627 -1.192
H -2.927 -0.629 0.030
C 1.318 -0.302 1.008
C -0.874 -1.074 -0.363
H 3.465 -0.540 1.413
H 0.730 0.213 -0.965
H 1.564 3.104 2.960
C 0.578 -0.619 -0.271
O -0.307 2.615 3.660
H 1.175 -1.090 1.749
H -0.998 -1.947 0.287
C -1.987 -0.077 -0.058
H 1.141 -2.669 -0.137

Harmonic vibrations (cm^-1): 14, 46, 52, 70, 93, 127, 147, 165, 191, 197, 235, 275, 293, 306, 340, 369, 437, 445, 473, 480, 496, 517, 543, 558, 586, 623, 695, 713, 736, 807, 812, 846, 868, 900, 914, 928, 937, 949, 987, 1001, 1008, 1040, 1062, 1072, 1078, 1093, 1111, 1131, 1134, 1142, 1148, 1175, 1181, 1199, 1207, 1216, 1235, 1244, 1271, 1277, 1305, 1311, 1316, 1324, 1333, 1342, 1350, 1356, 1370, 1383, 1402, 1414, 1423, 1430, 1444, 1464, 1491, 1492, 1498, 1501, 1521, 1768, 2984, 3007, 3016, 3022, 3031, 3048, 3064, 3065, 3071, 3076, 3078, 3093, 3121, 3134, 3135, 3181, 3800
Zero-point energy: 182.1 kcal/mol
Entropy at 298.15 K (vibrations below 60 cm^-1 counted as 60): 539.3 J/(mol K)
Rotational constants (GHz): 0.477, 0.296, 0.203